**Conformers (computed, gas phase, atoms numbered as in the SMILES, hydrogens last, ±0.1 kcal/mol)**

C=CC[C@H]1C[C@@H]1/C=C/CN

{"conformer": "1", "shape": "C1-C2-C3-C4 6°; C2-C3-C4-C5 -151°; C5-C6-C7-C8 150°; C7-C8-C9-N10 -121°; C8-C9-N10-H24 -177°", "delta_e_kcal_per_mol": 0.00}
{"conformer": "2", "shape": "C1-C2-C3-C4 6°; C2-C3-C4-C5 -151°; C5-C6-C7-C8 150°; C7-C8-C9-N10 -116°; C8-C9-N10-H24 -64°", "delta_e_kcal_per_mol": 0.00}
{"conformer": "3", "shape": "C1-C2-C3-C4 -120°; C2-C3-C4-C5 -152°; C5-C6-C7-C8 146°; C7-C8-C9-N10 -122°; C8-C9-N10-H24 65°", "delta_e_kcal_per_mol": 0.29}
{"conformer": "4", "shape": "C1-C2-C3-C4 -3°; C2-C3-C4-C5 85°; C5-C6-C7-C8 146°; C7-C8-C9-N10 -116°; C8-C9-N10-H24 -65°", "delta_e_kcal_per_mol": 0.59}
{"conformer": "5", "shape": "C1-C2-C3-C4 3°; C2-C3-C4-C5 -153°; C5-C6-C7-C8 -39°; C7-C8-C9-N10 -121°; C8-C9-N10-H24 -177°", "delta_e_kcal_per_mol": 1.48}

O=Cc1ccnc2c1ncc1nc(CCO)nnc12

{"conformer": "1", "shape": "O1-C2-C3-C4 0°; N12-C13-C14-C15 -157°; C13-C14-C15-O16 -70°; C14-C15-O16-H28 65°; hydrogen bond O16-H···N17 2.13 Å", "delta_e_kcal_per_mol": 0.00}
{"conformer": "2", "shape": "O1-C2-C3-C4 -1°; N12-C13-C14-C15 -14°; C13-C14-C15-O16 68°; C14-C15-O16-H28 -67°; hydrogen bond O16-H···N12 2.19 Å", "delta_e_kcal_per_mol": 0.41}
{"conformer": "3", "shape": "O1-C2-C3-C4 2°; N12-C13-C14-C15 -118°; C13-C14-C15-O16 61°; C14-C15-O16-H28 -174°", "delta_e_kcal_per_mol": 1.67}
{"conformer": "4", "shape": "O1-C2-C3-C4 1°; N12-C13-C14-C15 -104°; C13-C14-C15-O16 56°; C14-C15-O16-H28 58°", "delta_e_kcal_per_mol": 1.82}
{"conformer": "5", "shape": "O1-C2-C3-C4 1°; N12-C13-C14-C15 -94°; C13-C14-C15-O16 178°; C14-C15-O16-H28 71°", "delta_e_kcal_per_mol": 2.40}

COC(=O)[C@H]1[C@H](C#N)[C@H]2S[C@H](C(C)C)C[C@@H]21

{"conformer": "1", "shape": "C1-O2-C3-O4 0°; O2-C3-C5-C6 146°; S10-C11-C12-C13 59°", "delta_e_kcal_per_mol": 0.00}
{"conformer": "2", "shape": "C1-O2-C3-O4 0°; O2-C3-C5-C6 138°; S10-C11-C12-C13 58°", "delta_e_kcal_per_mol": 0.01}
{"conformer": "3", "shape": "C1-O2-C3-O4 0°; O2-C3-C5-C6 154°; S10-C11-C12-C13 59°", "delta_e_kcal_per_mol": 0.02}
{"conformer": "4", "shape": "C1-O2-C3-O4 -1°; O2-C3-C5-C6 154°; S10-C11-C12-C13 171°", "delta_e_kcal_per_mol": 0.65}
{"conformer": "5", "shape": "C1-O2-C3-O4 0°; O2-C3-C5-C6 -21°; S10-C11-C12-C13 59°", "delta_e_kcal_per_mol": 0.96}

COC(=O)[C@H]1[C@H](C#N)[C@H]2S[C@@H](C(C)C)C[C@@H]21

{"conformer": "1", "shape": "C1-O2-C3-O4 0°; O2-C3-C5-C6 143°; S10-C11-C12-C13 -58°", "delta_e_kcal_per_mol": 0.00}
{"conformer": "2", "shape": "C1-O2-C3-O4 0°; O2-C3-C5-C6 147°; S10-C11-C12-C13 -58°", "delta_e_kcal_per_mol": 0.00}
{"conformer": "3", "shape": "C1-O2-C3-O4 0°; O2-C3-C5-C6 146°; S10-C11-C12-C13 -164°", "delta_e_kcal_per_mol": 0.41}
{"conformer": "4", "shape": "C1-O2-C3-O4 0°; O2-C3-C5-C6 145°; S10-C11-C12-C13 -50°", "delta_e_kcal_per_mol": 0.43}
{"conformer": "5", "shape": "C1-O2-C3-O4 0°; O2-C3-C5-C6 153°; S10-C11-C12-C13 -50°", "delta_e_kcal_per_mol": 0.45}

N#C[C@H](NO)O[C@H]1CC[C@@H]1C=O

{"conformer": "1", "shape": "C2-C3-N4-O5 -177°; C3-N4-O5-H15 -125°; C2-C3-O6-C7 76°; C3-O6-C7-C8 -175°; C9-C10-C11-O12 -109°; hydrogen bond N4-H···O12 2.09 Å", "delta_e_kcal_per_mol": 0.00}
{"conformer": "2", "shape": "C2-C3-N4-O5 138°; C3-N4-O5-H15 112°; C2-C3-O6-C7 178°; C3-O6-C7-C8 153°; C9-C10-C11-O12 -106°; hydrogen bond O5-H···O12 1.81 Å", "delta_e_kcal_per_mol": 1.06}
{"conformer": "3", "shape": "C2-C3-N4-O5 177°; C3-N4-O5-H15 -121°; C2-C3-O6-C7 -122°; C3-O6-C7-C8 177°; C9-C10-C11-O12 -115°", "delta_e_kcal_per_mol": 1.78}
{"conformer": "4", "shape": "C2-C3-N4-O5 66°; C3-N4-O5-H15 -119°; C2-C3-O6-C7 58°; C3-O6-C7-C8 175°; C9-C10-C11-O12 -55°", "delta_e_kcal_per_mol": 3.68}

N#C[C@H](NO)O[C@@H]1CC[C@H]1C=O

{"conformer": "1", "shape": "C2-C3-N4-O5 161°; C3-N4-O5-H15 126°; C2-C3-O6-C7 71°; C3-O6-C7-C8 -162°; C9-C10-C11-O12 -143°; hydrogen bond O5-H···O12 1.94 Å", "delta_e_kcal_per_mol": 0.00}
{"conformer": "2", "shape": "C2-C3-N4-O5 -39°; C3-N4-O5-H15 -107°; C2-C3-O6-C7 59°; C3-O6-C7-C8 -133°; C9-C10-C11-O12 114°; hydrogen bond O5-H···O12 1.84 Å", "delta_e_kcal_per_mol": 2.12}
{"conformer": "3", "shape": "C2-C3-N4-O5 -73°; C3-N4-O5-H15 117°; C2-C3-O6-C7 176°; C3-O6-C7-C8 173°; C9-C10-C11-O12 118°; hydrogen bond N4-H···O12 2.16 Å", "delta_e_kcal_per_mol": 2.83}
{"conformer": "4", "shape": "C2-C3-N4-O5 175°; C3-N4-O5-H15 -124°; C2-C3-O6-C7 -86°; C3-O6-C7-C8 176°; C9-C10-C11-O12 110°", "delta_e_kcal_per_mol": 3.29}
{"conformer": "5", "shape": "C2-C3-N4-O5 -62°; C3-N4-O5-H15 120°; C2-C3-O6-C7 -80°; C3-O6-C7-C8 177°; C9-C10-C11-O12 105°", "delta_e_kcal_per_mol": 3.67}